Bond dissociation enthalpies of C=C(C)C=Cc1ccc(N)cc1, calculated (isolated molecules, 298.15 K, ±0.02 eV)

bond,radicals formed,bond dissociation enthalpy (eV)
N-H,C=C(C)C=Cc1ccc([NH])cc1 + [H],3.810
C-C,C=[C]C=Cc1ccc(N)cc1 + [CH3],3.812
C-H,[CH2]C(=C)C=Cc1ccc(N)cc1 + [H],3.945
C-H,C=C(C)[C]=Cc1ccc(N)cc1 + [H],4.495
C-H,C=C(C)C=[C]c1ccc(N)cc1 + [H],4.506
C-N,C=C(C)C=Cc1cc[c]cc1 + [NH2],4.532
C-H,C=C(C)C=Cc1[c]cc(N)cc1 + [H],4.851
C-H,[CH]=C(C)C=Cc1ccc(N)cc1 + [H],4.885
C-H,C=C(C)C=Cc1c[c]c(N)cc1 + [H],4.899
C-C,C=[C]C + [CH]=Cc1ccc(N)cc1,4.954
C-C,[CH]=CC(=C)C + Nc1cc[c]cc1,5.138